Calculated positions (Å) and forces (eV/Å, ±0.009), a distorted molecule. Atoms in the order of the SMILES, hydrogens last

CC/C(=C/c1ccccc1)C1CC1:

Energy above the relaxed shape: 1.817 eV

{"atoms": ["C", "C", "C", "C", "C", "C", "C", "C", "C", "C", "C", "C", "C", "H", "H", "H", "H", "H", "H", "H", "H", "H", "H", "H", "H", "H", "H", "H", "H"],
 "positions": [[0.246, 1.033, 3.223], [-0.835, 0.833, 2.316], [-0.419, 0.277, 0.929], [-0.168, 1.123, -0.091], [0.287, 0.813, -1.434], [-0.29, -0.233, -2.113], [0.147, -0.521, -3.457], [1.101, 0.316, -4.088], [1.636, 1.422, -3.312], [1.185, 1.636, -1.99], [-0.238, -1.199, 0.806], [-0.232, -2.208, 1.974], [-1.454, -2.144, 1.002], [0.001, 1.323, 4.209], [0.949, 1.744, 2.841], [0.892, 0.074, 3.307], [-1.319, 1.779, 2.141], [-1.655, 0.12, 2.777], [-0.367, 2.233, 0.178], [-1.091, -0.82, -1.805], [-0.269, -1.378, -3.953], [1.492, 0.187, -5.052], [2.354, 1.994, -3.8], [1.618, 2.447, -1.565], [0.444, -1.48, 0.082], [0.335, -3.004, 2.007], [-0.417, -1.726, 2.958], [-2.269, -1.677, 1.301], [-1.497, -3.021, 0.314]],
 "forces": [[4.016, -2.235, 0.994], [-3.647, -1.925, -1.905], [0.037, -0.18, 1.08], [-0.927, 1.9, 1.979], [-2.021, -0.671, 1.96], [1.747, -0.282, -3.812], [0.528, 1.296, 0.868], [-0.265, 1.096, 3.335], [-2.409, -2.937, -0.109], [1.735, -0.692, -4.517], [-1.06, -0.894, 1.523], [-4.644, 5.847, 0.31], [5.821, -2.494, -1.44], [-0.577, 0.3, 1.012], [0.381, 0.672, -0.287], [-1.027, 1.338, 0.061], [-0.502, 0.343, -0.12], [1.445, 1.296, -0.864], [0.556, -1.792, -0.698], [-1.037, -0.715, 1.193], [-0.137, -0.099, -0.254], [0.165, -0.464, -1.187], [1.086, 1.212, -0.355], [0.838, 2.165, 1.955], [0.966, -0.478, -1.643], [2.869, -3.712, -0.307], [0.128, -0.634, -0.715], [-3.733, 1.664, 1.351], [-0.329, 1.07, 0.594]]}